Computed binding of pairs of molecules (isolated molecules, best geometry found, against the relaxed molecules far apart, from a machine-learned potential, ±0.004 eV):

pair                       interaction energy (eV)  closest contact
CC#[N+][O-] with C         -0.066                   N···H 2.77 Å
FCF with c1ccoc1           -0.121                   H···O 2.63 Å
CC(=O)SCBr with CF         -0.170                   H···F 2.35 Å
C/C(Br)=C/C=O with CF      -0.173                   H···F 2.27 Å
CCO with CF                -0.174                   H···F 2.02 Å
C#CC(=O)CF with Oc1ccccc1  -0.268                   O···H 2.03 Å
Nc1ccco1 with C1CCOC1      -0.326                   H···O 1.94 Å
NC(=S)CF with CN(C)C       -0.465                   H···N 1.87 Å

12
CC#[N+][O-] and C, interaction energy -0.066 eV
C 1.548 -0.112 -1.272
C 0.291 0.631 -1.270
N -0.728 1.170 -1.162
O -1.795 1.741 -1.062
H 1.726 -0.552 -2.250
H 2.377 0.550 -1.031
H 1.508 -0.906 -0.530
C -0.986 -0.503 1.715
H -1.667 0.212 1.263
H -0.870 -1.360 1.055
H -0.019 -0.032 1.875
H -1.383 -0.838 2.669

14
FCF and c1ccoc1, interaction energy -0.121 eV
F -0.599 -1.203 -2.514
C -1.299 -1.219 -1.355
F -1.010 -2.372 -0.704
H -0.982 -0.379 -0.743
H -2.360 -1.212 -1.590
C 1.529 0.450 0.230
C 0.720 1.630 0.316
C -0.253 1.352 1.217
O -0.114 0.087 1.697
C 0.978 -0.444 1.085
H 2.395 0.292 -0.387
H 0.851 2.556 -0.215
H -1.073 1.918 1.616
H 1.217 -1.457 1.349

16
CC(=O)SCBr and CF, interaction energy -0.170 eV
C -1.523 -1.495 -0.351
C -0.525 -0.523 -0.910
O 0.619 -0.795 -1.170
S -1.196 1.121 -1.137
C 0.268 1.935 -1.735
Br 1.364 2.729 -0.335
H -1.432 -2.435 -0.890
H -2.540 -1.116 -0.420
H -1.270 -1.667 0.694
H 0.896 1.205 -2.235
H -0.023 2.745 -2.391
C 1.121 -0.291 2.160
F 0.193 -1.273 2.491
H 0.586 0.591 1.819
H 1.706 -0.060 3.046
H 1.758 -0.670 1.365